# Heats of reaction, calculated (gas phase, 298.15 K, from a machine-learned potential, ±2 kJ/mol)

| reaction | type | ΔH (kJ/mol) | Gibbs energy of reaction (kJ/mol) | log10 K |
| --- | --- | --- | --- | --- |
| C=CC(F)F + BrBr (bromine) = FC(F)C(Br)CBr | addition of bromine to the C=C bond | -111.8 | -64.4 | 11.3 |
| C=CC(F)F + O (water) = OCCC(F)F | addition of water to the C=C bond | -47.5 | -1.4 | 0.2 |
| C=CC(F)F + Cl (hydrogen chloride) = FC(F)CCCl | addition of hydrogen chloride to the C=C bond | -69.8 | -25.4 | 4.4 |
| C=CC(F)F + C (methane) = C=C (ethylene) + CC(F)F | exchange of groups with methane | 6.8 | 3.8 | -0.7 |
| O=C1CCCC1[N+](=O)[O-] + [H][H] (hydrogen) = O=[N+]([O-])C1CCCC1O | hydrogenation of the C=O bond | -72.8 | -35.4 | 6.2 |
| O=C1CCCC1[N+](=O)[O-] + NO (hydroxylamine) = O=[N+]([O-])C1CCCC1=NO + O (water) | oxime formation | -53.6 | -46.1 | 8.1 |
| O=C1CCCC1[N+](=O)[O-] + CN (methylamine) = CN=C1CCCC1[N+](=O)[O-] + O (water) | imine formation with methylamine | -15.5 | -11.0 | 1.9 |
| O=C1CCCC1[N+](=O)[O-] + O (water) = O=[N+]([O-])C1CCCC1(O)O | hydration of the carbonyl group | -33.5 | 15.6 | -2.7 |
| O=C=NCO + ClCl (chlorine) = O=C=NC(O)Cl + Cl (hydrogen chloride) | chlorination of a saturated carbon | -134.2 | -131.3 | 23.0 |
| O=C=NCO = O=C=NC=O + [H][H] (hydrogen) | loss of hydrogen from the alcohol | 44.9 | 10.6 | -1.9 |
| N#Cc1cc(F)on1 + O[N+](=O)[O-] (nitric acid) = N#Cc1noc(F)c1[N+](=O)[O-] + O (water) | nitration of the aromatic ring with nitric acid | -67.8 | -63.0 | 11.0 |
| N#Cc1cc(F)on1 + C (methane) = C#N (hydrogen cyanide) + Cc1cc(F)on1 | exchange of groups with methane | -2.4 | -5.2 | 0.9 |
| N#Cc1cc(F)on1 + ClCl (chlorine) = N#Cc1noc(F)c1Cl + Cl (hydrogen chloride) | chlorination of the aromatic ring | -88.4 | -87.0 | 15.2 |
| N#Cc1cc(F)on1 + O (water) = NC(=O)c1cc(F)on1 | addition of water to the C≡N bond | -104.6 | -58.5 | 10.2 |